Geometry (calculated, gas phase, Å, at the energy minimum)

41
C13H19N3O5S
C 4.1884 -1.0934 2.8272
C 5.0013 1.2412 2.4839
O -1.7651 -1.1020 -3.8918
C 3.7920 0.3860 2.8521
H 3.3561 -1.7372 3.1148
H -5.7521 -1.3810 -3.6747
H 1.2205 -0.7819 2.4984
H 2.4491 0.1687 4.5587
H 4.7538 2.3023 2.5058
H 3.3012 2.2317 0.4618
H -0.8896 1.3685 -1.0578
C 0.7438 0.4301 0.8573
H -4.1892 -2.0070 -4.1744
H -4.6769 -3.1445 -2.2232
N -4.4798 -2.1594 -2.1180
H 3.0276 1.8161 4.2975
C 2.5748 1.5159 0.8030
H -4.0682 1.7961 -4.5504
H -4.4861 0.4913 -2.4390
H -2.1616 -1.5055 -1.1781
H 4.5208 -1.3904 1.8331
H 5.8042 1.0663 3.1996
C -1.3016 0.4823 -0.5965
C 2.6933 0.6339 1.8609
O -2.7308 0.4345 -0.5069
S -2.3408 -0.0437 -3.1201
C -0.5842 -0.1040 0.5865
C -4.7029 -1.4647 -3.3830
N 1.3638 1.3842 0.1876
H 5.0015 -1.2704 3.5314
H 4.1079 0.5930 4.9810
N 1.5100 -0.0484 1.8738
C -4.4706 0.7752 -4.5427
C -4.1295 -0.0614 -3.3166
O -1.0707 -0.9857 1.2685
H -5.1048 -1.8101 -1.4028
C -2.1017 -0.4497 -1.4009
O -5.1543 0.3483 -5.4380
H 5.3706 0.9924 1.4894
O -1.9313 1.3176 -3.3144
C 3.3110 0.7649 4.2570
SMILES: CC(C)(C)c1cnc(C(=O)[C@@H]2O[C@H]2S(=O)(=O)[C@@H](C=O)CN)[nH]1

33
C13H17NOS
C -0.3157 -1.7463 -1.7406
N 0.7219 -1.2197 1.3871
C 0.6891 -0.5634 -3.5859
H -1.1743 -2.2147 -1.2785
H 1.9636 -2.6397 0.5503
H -1.6538 2.1883 2.8122
H 2.9196 -1.0021 -1.0731
C 1.9827 -1.0523 -1.6150
C -0.6145 1.5386 -0.4282
H 0.9905 -0.2185 4.3297
H 0.2366 -3.0168 0.5091
S 0.8040 0.8572 3.5569
H -2.3321 2.9047 -0.0881
H 0.2920 1.5280 -1.0149
C -0.5338 -0.8791 1.7354
C -1.2528 2.8650 -0.1193
H 0.3950 2.4933 1.2860
C -1.3923 1.4549 2.0472
H 1.4699 -0.6311 1.7149
H -1.3456 -1.2454 -3.5533
H -1.3799 -0.1165 3.5025
C 1.8894 -0.4961 -2.8856
C 0.9720 -2.2270 0.3696
H 2.7504 -0.0166 -3.3300
H -2.3211 1.0813 1.6122
H -1.2694 0.6965 -0.5951
H -0.7751 3.7586 -0.4905
O -1.5282 -1.4419 1.3005
C -0.7109 0.2644 2.7333
C -0.4112 -1.1919 -3.0126
C 0.8816 -1.6767 -1.0309
C -0.5607 2.0951 0.9681
H 0.6133 -0.1303 -4.5732
SMILES: O=C(NCc1ccccc1)[C@@H](S)CC1CC1